Reaction enthalpies from bond strengths (computed, gas phase, 298.15 K, bond dissociation enthalpies in kcal/mol, ±0.5 kcal/mol)

CCn1cccc1C + bromine (BrBr) -> bromomethane (CBr) + CCn1cccc1Br; broken C-C in CCn1cccc1C 110.7, Br-Br in bromine (BrBr) 46.0; formed C-Br in bromomethane (CBr) 70.2, C-Br in CCn1cccc1Br 87.7; ΔH 156.7 - 157.9 = -1.2 kcal/mol